Proton affinities of CC(C)(C)N1CCC(Cc2ccccc2)CC1, calculated (isolated molecules, 298.15 K, ±0.6 kcal/mol):

ion formed,atom,proton affinity (kcal/mol)
CC(C)(C)[NH+]1CCC(Cc2ccccc2)CC1,N,239.1